Reaction enthalpies from bond strengths, computed (gas phase, 298.15 K, bond dissociation enthalpies in kcal/mol, from a machine-learned potential, ±0.6 kcal/mol):

C=CCC(Cl)CCC(F)(F)F + hydrogen chloride (Cl) → FC(F)(F)CCC(Cl)CCl + ethylene (C=C): ΔH 9.2 kcal/mol
  broken: C-C in C=CCC(Cl)CCC(F)(F)F 100.3, Cl-H in hydrogen chloride (Cl) 103.0
  formed: C-Cl in FC(F)(F)CCC(Cl)CCl 83.6, C-H in ethylene (C=C) 110.5

C=CCC(Cl)CCc1ccc(N)cc1 + ammonia (N) → C=CCC(Cl)CCN + aniline (Nc1ccccc1): ΔH 12.0 kcal/mol
  broken: C-C in C=CCC(Cl)CCc1ccc(N)cc1 104.7, N-H in ammonia (N) 107.2
  formed: C-N in C=CCC(Cl)CCN 86.3, C-H in aniline (Nc1ccccc1) 113.6